## Reaction energies, calculated (isolated molecules, 298.15 K, from a machine-learned potential, ±2 kJ/mol)

reaction	heat of reaction (kJ/mol)
COS(=O)(=O)OCCl + water, O -> methanol, CO + O=S(=O)(O)OCCl	23
COS(=O)(=O)OCCl + water, O -> COS(=O)(=O)O + OCCl	2
COS(=O)(=O)OCF + water, O -> methanol, CO + O=S(=O)(O)OCF	24
COS(=O)(=O)OCF + water, O -> COS(=O)(=O)O + OCF	1
COS(=O)(=O)OCN + water, O -> methanol, CO + NCOS(=O)(=O)O	14
COS(=O)(=O)OCN + chlorine, ClCl -> COS(=O)(=O)OC(N)Cl + hydrogen chloride, Cl	-115
COS(=O)(=O)OCO + chlorine, ClCl -> O=S(=O)(OCO)OCCl + hydrogen chloride, Cl	-104
COS(=O)(=O)OCO + chlorine, ClCl -> COS(=O)(=O)OC(O)Cl + hydrogen chloride, Cl	-117
COS(=O)(=O)OCSC + chlorine, ClCl -> COS(=O)(=O)OC(Cl)SC + hydrogen chloride, Cl	-114
COS(=O)(=O)OCSC + chlorine, ClCl -> CSCOS(=O)(=O)OCCl + hydrogen chloride, Cl	-115
C#CCOS(C)(=O)=O + water, O -> hydroxymethylacetylene, C#CCO + CS(=O)(=O)O	10
C#CCOS(C)(=O)=O + methane, C -> propyne, C#CC + methyl methanesulfonate, COS(C)(=O)=O	-2
C=C(C)COS(C)(=O)=O + water, O -> C=C(C)CO + CS(=O)(=O)O	17
C=C(C)COS(C)(=O)=O + 1,3-butadiene, C=CC=C -> CC1(COS(C)(=O)=O)CC=CCC1	-167
C=CCOS(C)(=O)=O + hydrogen chloride, Cl -> CC(Cl)COS(C)(=O)=O	-76
C=CCOS(C)(=O)=O + ammonia, N -> C=CCN + CS(=O)(=O)O	2